## Geometry, computed (gas phase, Å, at the energy minimum)

25
C9H14O2
C 1.401 1.187 -1.256
C -2.166 0.184 -1.429
C 3.179 -0.122 2.370
H -1.410 -2.086 -0.393
H 3.883 1.540 -0.367
H -3.821 -1.151 -1.417
C -2.919 -1.272 0.512
C 1.961 0.724 -0.003
H 1.337 0.165 0.679
H 3.860 -0.324 3.189
C -3.312 -0.481 -0.721
H -0.140 1.413 -2.651
H -4.046 0.279 -0.435
C 0.131 1.018 -1.679
O 3.915 0.622 1.416
H -2.377 0.566 -2.423
H -0.690 -0.015 0.051
H 2.083 1.717 -1.912
O -2.098 -2.387 0.206
H -3.810 -1.680 0.985
H -2.430 -0.620 1.243
C 3.244 0.982 0.304
H 2.325 0.453 2.733
C -0.925 0.350 -0.943
H 2.827 -1.060 1.940

Structure: CO/C=C/C=C\C=C\CCO